**Computed bonds broken and formed (isolated molecules, 298.15 K, bond dissociation enthalpies in kJ/mol, from a machine-learned potential, ±1.8 kJ/mol)**

SC1CN1Br + ammonia (N) -> NBr + SC1CN1; broken Br-N in SC1CN1Br 188.6, N-H in ammonia (N) 448.6; formed Br-N in NBr 217.8, N-H in SC1CN1 398.8; ΔH 637.2 - 616.6 = 20.6 kJ/mol